**Bond dissociation enthalpies (calculated, isolated molecules, 298.15 K, ±0.02 eV)**

CC(C)(C)C1=CCC1:

bond  radicals formed                            bond dissociation enthalpy (eV)
C-H   CC(C)(C)C1=[C]CC1 + hydrogen atom ([H])    4.835
C-H   [CH2]C(C)(C)C1=CCC1 + hydrogen atom ([H])  4.439
C-C   tert-butyl radical (C[C](C)C) + [C]1=CCC1  4.400
C-H   CC(C)(C)C1=CC[CH]1 + hydrogen atom ([H])   3.984
C-H   CC(C)(C)C1=C[CH]C1 + hydrogen atom ([H])   3.971
C-C   methyl radical ([CH3]) + C[C](C)C1=CCC1    3.149

CC(C)(C)C1C=C(c2ccco2)C1:

bond  radicals formed                                      bond dissociation enthalpy (eV)
C-C   CC(C)(C)C1C=[C]C1 + [c]1ccco1                        5.603
C-H   CC(C)(C)C1C=C(c2[c]cco2)C1 + hydrogen atom ([H])     5.207
C-H   CC(C)(C)C1C=C(c2c[c]co2)C1 + hydrogen atom ([H])     5.198
C-H   CC(C)(C)C1C=C(c2cc[c]o2)C1 + hydrogen atom ([H])     5.188
C-H   CC(C)(C)C1[C]=C(c2ccco2)C1 + hydrogen atom ([H])     4.871
C-H   [CH2]C(C)(C)C1C=C(c2ccco2)C1 + hydrogen atom ([H])   4.408
C-H   CC(C)(C)C1[CH]C(c2ccco2)=C1 + hydrogen atom ([H])    4.000
C-C   methyl radical ([CH3]) + C[C](C)C1C=C(c2ccco2)C1     3.770
C-H   CC(C)(C)[C]1C=C(c2ccco2)C1 + hydrogen atom ([H])     3.587
C-C   tert-butyl radical (C[C](C)C) + [CH]1C=C(c2ccco2)C1  3.152

CC(C)C1=CC(c2ccc(C#N)cc2)C1:

bond  radicals formed                                        bond dissociation enthalpy (eV)
C-C   CC(C)C1=CC(c2cc[c]cc2)C1 + [C]#N                       5.840
C-H   CC(C)C1=CC(c2c[c]c(C#N)cc2)C1 + hydrogen atom ([H])    4.952
C-H   CC(C)C1=CC(c2[c]cc(C#N)cc2)C1 + hydrogen atom ([H])    4.910
C-H   CC(C)C1=[C]C(c2ccc(C#N)cc2)C1 + hydrogen atom ([H])    4.853
C-C   isopropyl radical (C[CH]C) + N#Cc1ccc(C2C=[C]C2)cc1    4.491
C-H   [CH2]C(C)C1=CC(c2ccc(C#N)cc2)C1 + hydrogen atom ([H])  4.449
C-C   CC(C)C1=C[CH]C1 + N#Cc1cc[c]cc1                        4.194
C-H   CC(C)C1=CC(c2ccc(C#N)cc2)[CH]1 + hydrogen atom ([H])   3.987
C-H   C[C](C)C1=CC(c2ccc(C#N)cc2)C1 + hydrogen atom ([H])    3.567
C-H   CC(C)C1=C[C](c2ccc(C#N)cc2)C1 + hydrogen atom ([H])    3.484
C-C   methyl radical ([CH3]) + C[CH]C1=CC(c2ccc(C#N)cc2)C1   3.228

CC(C)C1C=C(N)C1:

bond  radicals formed                            bond dissociation enthalpy (eV)
C-H   CC(C)C1[C]=C(N)C1 + hydrogen atom ([H])    4.905
C-N   CC(C)C1C=[C]C1 + amino radical ([NH2])     4.592
C-H   [CH2]C(C)C1C=C(N)C1 + hydrogen atom ([H])  4.404
C-H   C[C](C)C1C=C(N)C1 + hydrogen atom ([H])    4.200
C-H   CC(C)C1[CH]C(N)=C1 + hydrogen atom ([H])   3.972
C-H   CC(C)[C]1C=C(N)C1 + hydrogen atom ([H])    3.961
C-C   methyl radical ([CH3]) + C[CH]C1C=C(N)C1   3.837
N-H   CC(C)C1C=C([NH])C1 + hydrogen atom ([H])   3.744
C-C   isopropyl radical (C[CH]C) + NC1=C[CH]C1   3.498

CC1C=C(C#N)C1:

bond  radicals formed                          bond dissociation enthalpy (eV)
C-C   CC1C=[C]C1 + [C]#N                       5.824
C-H   CC1[C]=C(C#N)C1 + hydrogen atom ([H])    4.889
C-H   [CH2]C1C=C(C#N)C1 + hydrogen atom ([H])  4.390
C-H   CC1[CH]C(C#N)=C1 + hydrogen atom ([H])   4.029
C-H   C[C]1C=C(C#N)C1 + hydrogen atom ([H])    3.661
C-C   methyl radical ([CH3]) + N#CC1=C[CH]C1   3.382

CC1C=C(C(N)=O)C1:

bond  radicals formed                             bond dissociation enthalpy (eV)
N-H   CC1C=C(C([NH])=O)C1 + hydrogen atom ([H])   4.819
C-H   CC1[C]=C(C(N)=O)C1 + hydrogen atom ([H])    4.792
C-H   [CH2]C1C=C(C(N)=O)C1 + hydrogen atom ([H])  4.382
C-C   CC1C=[C]C1 + N[C]=O                         4.360
C-N   CC1C=C([C]=O)C1 + amino radical ([NH2])     4.243
C-H   CC1[CH]C(C(N)=O)=C1 + hydrogen atom ([H])   4.005
C-H   C[C]1C=C(C(N)=O)C1 + hydrogen atom ([H])    3.702
C-C   methyl radical ([CH3]) + NC(=O)C1=C[CH]C1   3.408

CC1C=CC1:

bond  radicals formed                      bond dissociation enthalpy (eV)
C-H   CC1[C]=CC1 + hydrogen atom ([H])     4.823
C-H   CC1C=[C]C1 + hydrogen atom ([H])     4.821
C-H   [CH2]C1C=CC1 + hydrogen atom ([H])   4.370
C-H   CC1[CH]C=C1 + hydrogen atom ([H])    3.941
C-H   C[C]1C=CC1 + hydrogen atom ([H])     3.840
C-C   methyl radical ([CH3]) + [CH]1C=CC1  3.507

CCC1=CC(CC#N)C1:

bond  radicals formed                              bond dissociation enthalpy (eV)
C-C   [CH2]C1C=C(CC)C1 + [C]#N                     5.255
C-H   CCC1=[C]C(CC#N)C1 + hydrogen atom ([H])      4.862
C-C   ethyl radical ([CH2]C) + N#CCC1C=[C]C1       4.520
C-H   [CH2]CC1=CC(CC#N)C1 + hydrogen atom ([H])    4.411
C-H   CCC1=CC([CH]C#N)C1 + hydrogen atom ([H])     4.013
C-H   CCC1=CC(CC#N)[CH]1 + hydrogen atom ([H])     3.990
C-H   CCC1=C[C](CC#N)C1 + hydrogen atom ([H])      3.990
C-H   C[CH]C1=CC(CC#N)C1 + hydrogen atom ([H])     3.672
C-C   CCC1=C[CH]C1 + [CH2]C#N                      3.298
C-C   methyl radical ([CH3]) + [CH2]C1=CC(CC#N)C1  3.289